**Geometry, computed (gas phase, Å, at the energy minimum)**

CC(=O)N[C@]1(CCCc2ccccn2)CCc2cnsc21, C16H19N3OS

Rotational constants (GHz): 0.546, 0.190, 0.167

40
CC(=O)N[C@]1(CCCc2ccccn2)CCc2cnsc21 C16H19N3OS
C 2.2062 2.3162 1.0532
C 2.0941 1.3080 -0.0666
O 2.9148 1.2546 -0.9702
N 1.0240 0.4810 0.0172
C 0.7507 -0.5717 -0.9555
C -0.4539 -1.3877 -0.4511
C -1.8511 -0.7826 -0.5958
C -2.1539 0.5117 0.1719
C -2.1071 0.3237 1.6611
C -3.2436 -0.0585 2.3752
C -3.1534 -0.2520 3.7445
C -1.9268 -0.0598 4.3687
C -0.8460 0.3136 3.5851
N -0.9239 0.5024 2.2637
C 1.9904 -1.5111 -1.1706
C 2.5677 -1.2679 -2.5853
C 1.5220 -0.4150 -3.2342
C 1.3151 0.1862 -4.4979
N 0.2736 0.9947 -4.5880
S -0.4987 1.0586 -3.1268
C 0.5611 -0.0233 -2.3496
H 3.1514 2.1588 1.5685
H 2.2289 3.3124 0.6168
H 1.3849 2.2492 1.7639
H 0.4348 0.5438 0.8427
H -0.4599 -2.3191 -1.0182
H -0.2572 -1.6587 0.5904
H -2.5679 -1.5421 -0.2725
H -2.0516 -0.6070 -1.6534
H -3.1533 0.8454 -0.1099
H -1.4565 1.2994 -0.1124
H -4.1821 -0.1927 1.8553
H -4.0233 -0.5435 4.3157
H -1.8079 -0.1935 5.4332
H 0.1287 0.4722 4.0286
H 1.6611 -2.5453 -1.0735
H 2.7322 -1.3230 -0.3993
H 3.5081 -0.7224 -2.5302
H 2.7388 -2.2032 -3.1183
H 1.9297 0.0480 -5.3765

C[C@H]([C@H]1CC[C@@H]2CCCS[C@@H]2N1)[C@]12CCC[C@H]1CC2, C17H29NS

Rotational constants (GHz): 0.758, 0.195, 0.179

48
C[C@H]([C@H]1CC[C@@H]2CCCS[C@@H]2N1)[C@]12CCC[C@H]1CC2 C17H29NS
C 0.3285 -1.9895 2.0728
C -0.1735 -0.6352 1.5662
C -0.4122 -0.7056 0.0517
C -1.4210 -1.7823 -0.3347
C -1.6842 -1.7843 -1.8375
C -2.1270 -0.4055 -2.3092
C -2.4330 -0.3344 -3.8058
C -1.2202 -0.4704 -4.7213
C -0.1954 0.6216 -4.4613
S 0.4790 0.5219 -2.7859
C -1.1209 0.6527 -1.8678
N -0.9123 0.5807 -0.4430
C 0.7859 0.4941 1.9657
C 2.1434 0.4476 1.2476
C 3.1452 1.0452 2.2389
C 2.6621 0.5054 3.5876
C 1.1457 0.6134 3.4927
C 0.5972 2.0577 3.5149
C 0.1770 1.9289 2.0368
H 0.6969 -1.9166 3.0946
H 1.1412 -2.3685 1.4510
H -0.4654 -2.7335 2.0646
H -1.1392 -0.4233 2.0404
H 0.5477 -0.9627 -0.4231
H -2.3528 -1.5905 0.2064
H -1.0530 -2.7609 -0.0289
H -2.4542 -2.5181 -2.0863
H -0.7725 -2.0800 -2.3604
H -3.0495 -0.1572 -1.7724
H -3.1643 -1.1086 -4.0475
H -2.9147 0.6259 -4.0168
H -0.7465 -1.4450 -4.5941
H -1.5527 -0.4059 -5.7602
H 0.6573 0.5401 -5.1336
H -0.6431 1.6080 -4.6069
H -1.5148 1.6444 -2.1017
H -0.2968 1.3300 -0.1573
H 2.4194 -0.5904 1.0474
H 2.1259 0.9692 0.2886
H 3.0826 2.1355 2.2278
H 4.1758 0.7759 2.0131
H 2.9573 -0.5423 3.6877
H 3.0671 1.0514 4.4407
H 0.6181 -0.0667 4.1595
H 1.3600 2.8120 3.7071
H -0.2271 2.2195 4.2059
H -0.9008 1.9424 1.8869
H 0.6337 2.6539 1.3592

CC(C)[C@H](C#N)COc1ccccc1, C12H15NO

Rotational constants (GHz): 1.581, 0.317, 0.287

29
CC(C)[C@H](C#N)COc1ccccc1 C12H15NO
C -2.5093 -0.1304 1.1548
C -1.4700 0.8922 1.5950
C -2.0470 1.8456 2.6334
C -0.8905 1.6854 0.4075
C -1.9351 2.4712 -0.2593
N -2.7741 3.0645 -0.7900
C -0.2054 0.8156 -0.6416
O 0.8186 0.1111 0.0275
C 1.5579 -0.7667 -0.7126
C 2.5412 -1.4644 -0.0108
C 3.3415 -2.3796 -0.6732
C 3.1731 -2.6087 -2.0381
C 2.1951 -1.9094 -2.7275
C 1.3796 -0.9843 -2.0746
H -2.0822 -0.8957 0.5082
H -3.3307 0.3529 0.6231
H -2.9264 -0.6327 2.0264
H -0.6222 0.3648 2.0330
H -2.3762 1.2925 3.5117
H -2.9074 2.3833 2.2327
H -1.3074 2.5797 2.9540
H -0.1503 2.3897 0.7941
H -0.9210 0.1234 -1.0918
H 0.2120 1.4434 -1.4328
H 2.6573 -1.2746 1.0466
H 4.1006 -2.9170 -0.1229
H 3.7983 -3.3232 -2.5528
H 2.0546 -2.0758 -3.7861
H 0.6256 -0.4525 -2.6339

O=C(N[C@H]1CCC[C@H](Sc2cc[nH]n2)C1)C1CCOCC1, C15H23N3O2S

Rotational constants (GHz): 0.528, 0.132, 0.118

44
O=C(N[C@H]1CCC[C@H](Sc2cc[nH]n2)C1)C1CCOCC1 C15H23N3O2S
O -2.2712 2.5384 -0.4428
C -1.1024 2.1839 -0.4232
N -0.6644 1.2083 0.4110
C -1.5615 0.5012 1.3138
C -2.3750 -0.5610 0.5732
C -1.4949 -1.7066 0.0871
C -0.7155 -2.3282 1.2437
C 0.1281 -1.2668 1.9389
S 1.0491 -1.9219 3.3567
C 2.3224 -2.7974 2.5375
C 3.2369 -3.6745 3.1648
C 4.0634 -4.0901 2.1485
N 3.6305 -3.4819 1.0250
N 2.5628 -2.6823 1.2344
C -0.7460 -0.1208 2.4450
C -0.0212 2.8068 -1.3048
C 0.6469 1.7680 -2.2179
C -0.3067 1.3487 -3.3241
O -0.6978 2.4616 -4.1016
C -1.4272 3.3945 -3.3143
C -0.5912 3.9342 -2.1640
H 0.3068 0.9550 0.3889
H -2.2436 1.2464 1.7232
H -2.9020 -0.0850 -0.2532
H -3.1313 -0.9499 1.2611
H -2.1056 -2.4660 -0.4021
H -0.7931 -1.3363 -0.6663
H -1.4110 -2.7515 1.9740
H -0.0720 -3.1335 0.8923
H 0.8851 -0.8988 1.2427
H 3.2770 -3.9537 4.2016
H 4.9055 -4.7588 2.1411
H 3.9904 -3.5751 0.0947
H -0.1354 0.6430 2.9289
H -1.4402 -0.5096 3.1942
H 0.7322 3.2164 -0.6259
H 1.5288 2.2189 -2.6763
H 0.9791 0.8888 -1.6621
H 0.1701 0.6464 -4.0052
H -1.1949 0.8636 -2.8948
H -1.7134 4.1972 -3.9903
H -2.3320 2.9200 -2.9255
H -1.2050 4.5964 -1.5548
H 0.2397 4.5119 -2.5733

O=C(N[C@H]1CCC[C@@H](Sc2cc[nH]n2)C1)C1CCOCC1, C15H23N3O2S

Rotational constants (GHz): 0.320, 0.275, 0.163

44
O=C(N[C@H]1CCC[C@@H](Sc2cc[nH]n2)C1)C1CCOCC1 C15H23N3O2S
O 3.7635 -0.8888 0.1905
C 2.5561 -0.7397 0.3025
N 1.9511 -0.7837 1.5222
C 0.5252 -0.8862 1.7949
C 0.3104 -1.4629 3.1895
C -1.1779 -1.6264 3.4968
C -1.9800 -0.3444 3.2606
C -1.7021 0.1637 1.8522
S -2.7425 1.5903 1.4507
C -2.6004 1.5398 -0.2967
C -3.2845 2.3694 -1.2128
C -2.8437 1.9466 -2.4472
N -1.9814 0.9335 -2.2336
N -1.8014 0.6770 -0.9217
C -0.2136 0.4451 1.6911
C 1.6975 -0.4190 -0.9085
C 2.1176 0.9578 -1.4309
C 1.2106 1.3659 -2.5950
O 0.6117 0.2364 -3.2313
C 1.5632 -0.8118 -3.3809
C 1.8985 -1.4474 -2.0274
H 2.5890 -0.9903 2.2753
H 0.0812 -1.5760 1.0693
H 0.7661 -0.7826 3.9163
H 0.8179 -2.4253 3.2789
H -1.3053 -1.9615 4.5265
H -1.5848 -2.4139 2.8567
H -1.6918 0.4193 3.9883
H -3.0440 -0.5402 3.3944
H -1.9907 -0.6063 1.1333
H -3.9955 3.1459 -0.9983
H -3.0826 2.2833 -3.4404
H -1.3459 0.4877 -2.8824
H -0.0198 0.9255 0.7368
H 0.1277 1.1159 2.4845
H 0.6414 -0.3820 -0.6524
H 2.0583 1.7092 -0.6428
H 3.1617 0.8968 -1.7386
H 0.3818 1.9760 -2.2413
H 1.7725 1.9370 -3.3404
H 2.4631 -0.4040 -3.8520
H 1.1236 -1.5333 -4.0648
H 1.2621 -2.3144 -1.8474
H 2.9361 -1.7822 -2.0244

N#Cc1cccc(CN)c1, C8H8N2

Rotational constants (GHz): 2.963, 0.808, 0.650

18
N#Cc1cccc(CN)c1 C8H8N2
N 1.0215 -4.2994 0.1734
C 0.9473 -3.1538 0.0196
C 0.8528 -1.7346 -0.1696
C 1.9542 -1.0214 -0.6404
C 1.8485 0.3534 -0.8047
C 0.6598 1.0084 -0.5073
C -0.4473 0.2981 -0.0404
C -1.7497 1.0014 0.2469
N -1.5192 2.3067 0.8584
C -0.3416 -1.0765 0.1316
H 2.8743 -1.5403 -0.8651
H 2.6976 0.9152 -1.1660
H 0.5776 2.0795 -0.6226
H -2.2719 1.1709 -0.6966
H -2.3806 0.3339 0.8433
H -2.3904 2.8118 0.9420
H -1.1512 2.1939 1.7939
H -1.1817 -1.6474 0.5035